**Calculated deprotonation enthalpies (isolated molecules, 298.15 K, from a machine-learned potential, ±0.5 kcal/mol)**

**COOCC(O)CBr**

ion formed	atom	deprotonation enthalpy (kcal/mol)
COOCC([O-])CBr	O	361.5

**COOCC(O)CC#N**

ion formed	atom	deprotonation enthalpy (kcal/mol)
COOCC([O-])CC#N	O	358.2
COOCC(O)[CH-]C#N	C	364.3

**COOCC(O)CC(=O)O**

ion formed	atom	deprotonation enthalpy (kcal/mol)
COOCC(O)CC(=O)[O-]	O	334.7
COOCC(O)[CH-]C(=O)O	C	360.2

**COOCC(O)CO**

ion formed	atom	deprotonation enthalpy (kcal/mol)
COOCC([O-])CO	O	359.3
COOCC(O)C[O-]	O	361.6

**COP(=O)(CC(C)O)OC**

ion formed	atom	deprotonation enthalpy (kcal/mol)
COP(=O)(CC(C)[O-])OC	O	366.4

**COP(=O)(CC(O)CC(C)(C)C)OC**

ion formed	atom	deprotonation enthalpy (kcal/mol)
COP(=O)(CC([O-])CC(C)(C)C)OC	O	366.9

**COP(=O)(CC(O)CCl)OC**

ion formed	atom	deprotonation enthalpy (kcal/mol)
COP(=O)(CC([O-])CCl)OC	O	358.0

**COP(=O)(CC(O)CSC)OC**

ion formed	atom	deprotonation enthalpy (kcal/mol)
COP(=O)(CC([O-])CSC)OC	O	361.6